**Geometry, calculated (isolated molecules, Å, at the energy minimum)**

**P/C=C/S, C2H5PS**

9
C2H5PS
S 1.03 -1.76 -1.47
H -0.38 0.15 -1.57
P -1.13 1.19 1.11
H 0.48 -0.71 1.25
H 1.48 -2.25 -0.31
H -0.14 2.16 1.44
C 0.11 -0.43 -0.80
H -1.42 1.77 -0.14
C -0.02 -0.11 0.49

Rotational constants (GHz): 34.536, 1.488, 1.442

**CN[C@H](C)[C@]1(C(F)(F)F)CCN[C@]1(OC)N(C)CCCO, C13H26F3N3O2**

47
C13H26F3N3O2
C 2.24 0.90 -0.61
H 2.14 0.31 -1.52
H 2.24 1.35 1.92
C 0.72 -1.85 -1.95
H -2.85 -0.38 -2.68
H -1.06 2.96 1.23
H 0.03 -3.45 -0.13
C 0.73 -0.67 0.46
C -3.02 1.05 -0.47
C -0.08 -1.37 -0.73
H 1.19 3.52 2.23
C -0.63 -2.60 0.02
H -2.39 1.92 -0.62
H -3.66 1.23 0.40
H -1.61 -2.88 -0.36
H -1.40 -1.11 -3.35
H -2.77 -0.91 -0.01
H 3.10 -2.30 2.03
H -0.02 2.08 -0.70
H -0.03 -2.86 2.09
C -0.24 3.41 0.64
H -0.79 0.49 -1.58
H -0.39 4.49 0.65
O 1.85 -1.51 0.66
H -1.66 -2.22 1.93
H -0.94 -0.21 1.41
F 0.05 -2.83 -2.59
C 1.25 1.54 1.48
N -2.17 -0.11 -0.18
H 2.32 1.94 -0.90
H 3.17 0.60 -0.11
O -0.33 3.00 -0.72
N 1.07 0.73 0.25
N -0.15 -0.82 1.60
C 2.56 -1.37 1.88
H -3.66 0.93 -1.34
F 0.92 -0.88 -2.85
H 1.87 -1.20 2.71
F 1.92 -2.36 -1.68
H 3.28 -0.55 1.83
H -2.40 -2.02 -2.23
C -0.66 -2.19 1.51
C 1.09 3.04 1.25
H 1.89 3.43 0.62
C -1.24 -0.45 -1.26
C -2.01 -1.03 -2.46
H 0.51 1.22 2.21

Rotational constants (GHz): 0.400, 0.296, 0.249

**CN[C@H](C)[C@@]1(C(F)(F)F)CCN[C@]1(OC)N(C)CCCO, C13H26F3N3O2**

47
C13H26F3N3O2
H 2.46 3.05 -2.71
C 1.38 3.08 -2.57
H -0.18 0.87 2.85
C -2.37 -2.45 0.53
H -0.53 0.24 -2.04
C 0.12 -2.01 2.10
C 1.56 0.42 0.10
H 2.72 2.26 0.30
C -3.23 -2.88 -0.63
H -1.69 2.08 1.83
H 0.78 -1.52 2.80
H 1.09 4.13 -2.48
C 1.40 0.96 -1.36
H -1.50 -0.86 -0.60
H 0.79 -0.91 -2.33
N -0.43 -1.05 1.17
O -3.76 -1.70 -1.24
N 1.04 2.38 -1.35
O -0.72 1.07 0.28
H -2.97 -1.84 1.21
H 0.64 0.53 -3.32
C 1.40 1.94 1.99
F 3.55 -0.64 -0.60
H 0.68 -2.80 1.59
C 0.22 0.23 0.96
H -2.36 0.48 1.42
C 2.37 1.46 0.93
N 0.62 0.74 2.24
C -1.15 -1.65 0.06
F 1.80 -1.89 -0.56
C -1.89 1.38 1.01
H -0.51 -2.32 -0.52
H -2.06 -3.34 1.08
H -4.03 -3.53 -0.29
H 0.80 2.77 1.61
H 3.21 0.97 1.41
C 0.52 0.15 -2.31
H 2.42 0.94 -1.76
H 1.90 2.26 2.91
H -2.62 -3.43 -1.36
H -2.58 1.85 0.31
F 2.74 -1.28 1.28
H -4.28 -1.97 -2.00
H 0.91 2.68 -3.48
C 2.40 -0.85 0.06
H -0.69 -2.48 2.66
H 0.05 2.46 -1.15

Rotational constants (GHz): 0.398, 0.254, 0.229

**CN[C@H](C)[C@@]1(C(F)(F)F)CCN[C@@]1(OC)N(C)CCCO, C13H26F3N3O2**

47
C13H26F3N3O2
H -0.54 -1.06 3.43
O 0.10 -0.52 -1.93
H 2.23 0.59 1.12
H 2.95 1.42 -1.20
C -1.26 -1.01 -0.04
F -1.04 -2.87 -1.55
C 2.88 0.38 -0.90
C -1.40 -0.78 1.49
O 4.66 0.84 0.61
H -2.26 -1.39 1.78
H -0.97 1.16 1.79
H 2.62 -0.21 -1.78
H 1.04 1.16 -2.75
N -1.47 1.06 -1.27
H -3.58 0.28 2.79
H 1.66 -0.87 0.34
N -1.81 0.61 1.73
F -1.44 -3.30 0.50
H -3.37 -0.54 0.13
C -2.69 -0.88 -0.65
C -2.57 0.21 -1.72
C 0.63 2.29 -0.15
H -2.15 0.38 3.84
C 0.42 0.31 -3.04
N 0.52 0.84 -0.01
C -0.79 -2.44 -0.31
H -3.47 0.80 -1.83
H 0.86 2.63 -1.16
H -2.81 1.84 3.09
H 4.95 -0.07 -1.23
C 4.24 -0.07 -0.40
H 0.63 -0.56 2.22
C -2.62 0.78 2.93
H -0.48 0.69 -3.53
C -0.45 0.14 -0.81
C 1.82 0.20 0.19
H 4.18 -1.09 -0.00
H 0.97 -0.32 -3.73
H -3.07 -1.82 -1.04
H -2.31 -0.22 -2.69
H 0.05 -2.23 2.26
F 0.52 -2.65 -0.09
H 1.43 2.62 0.51
H -1.81 1.55 -0.44
H 5.49 0.53 0.97
C -0.24 -1.19 2.39
H -0.29 2.78 0.16

Rotational constants (GHz): 0.391, 0.251, 0.239